## Conformers (computed, isolated molecules, atoms numbered as in the SMILES, hydrogens last, ±0.1 kcal/mol)

### C#C[C@@H]1CCCC[C@@H]1CC

conformer  shape                                                   energy above the lowest (kcal/mol)
1          C7-C8-C9-C10 177°; C2 on C3 axial; C9 on C8 equatorial  0.00
2          C7-C8-C9-C10 61°; C2 on C3 equatorial; C9 on C8 axial   1.88
3          C7-C8-C9-C10 -44°; C2 on C3 axial; C9 on C8 equatorial  2.84
4          C7-C8-C9-C10 133°; C2 on C3 equatorial; C9 on C8 axial  3.39
5          C7-C8-C9-C10 -74°; C2 on C3 equatorial; C9 on C8 axial  5.76

### C#C[C@@H]1Oc2c[nH]c(S(=O)(=O)[C@@H](O)CCO)c2O1

conformer  shape                                                                                                                                                                                                      energy above the lowest (kcal/mol)
1          N7-C8-S9-O10 167°; C8-S9-C12-O13 -73°; S9-C12-O13-H24 -44°; S9-C12-C14-C15 66°; C12-C14-C15-O16 -77°; hydrogen bond N7-H···O16 1.95 Å; hydrogen bond O13-H···O10 2.25 Å; hydrogen bond O16-H···O11 1.90 Å  0.00
2          N7-C8-S9-O10 18°; C8-S9-C12-O13 63°; S9-C12-O13-H24 86°; S9-C12-C14-C15 -55°; C12-C14-C15-O16 -43°; hydrogen bond O13-H···O16 1.95 Å; hydrogen bond O16-H···O10 2.02 Å                                     1.72
3          N7-C8-S9-O10 23°; C8-S9-C12-O13 150°; S9-C12-O13-H24 -44°; S9-C12-C14-C15 63°; C12-C14-C15-O16 55°; hydrogen bond O13-H···O10 2.17 Å                                                                       3.78
4          N7-C8-S9-O10 10°; C8-S9-C12-O13 63°; S9-C12-O13-H24 57°; S9-C12-C14-C15 177°; C12-C14-C15-O16 70°; hydrogen bond O16-H···O13 2.13 Å                                                                        4.69
5          N7-C8-S9-O10 -146°; C8-S9-C12-O13 -71°; S9-C12-O13-H24 -50°; S9-C12-C14-C15 64°; C12-C14-C15-O16 168°                                                                                                      5.09

### C#C[C@@H]1Oc2c[nH]c(S(=O)(=O)[C@H](O)CCO)c2O1

conformer  shape                                                                                                                                                                     energy above the lowest (kcal/mol)
1          N7-C8-S9-O10 -146°; C8-S9-C12-O13 -62°; S9-C12-O13-H24 -86°; S9-C12-C14-C15 55°; C12-C14-C15-O16 43°; hydrogen bond O13-H···O16 1.95 Å; hydrogen bond O16-H···O11 2.02 Å  0.00
2          N7-C8-S9-O10 20°; C8-S9-C12-O13 71°; S9-C12-O13-H24 56°; S9-C12-C14-C15 -56°; C12-C14-C15-O16 -47°; hydrogen bond O16-H···O11 2.19 Å                                      0.79
3          N7-C8-S9-O10 13°; C8-S9-C12-O13 69°; S9-C12-O13-H24 57°; S9-C12-C14-C15 -165°; C12-C14-C15-O16 61°                                                                        1.90
4          N7-C8-S9-O10 10°; C8-S9-C12-O13 69°; S9-C12-O13-H24 53°; S9-C12-C14-C15 -174°; C12-C14-C15-O16 179°                                                                       3.16
5          N7-C8-S9-O10 143°; C8-S9-C12-O13 -166°; S9-C12-O13-H24 53°; S9-C12-C14-C15 -176°; C12-C14-C15-O16 63°                                                                     3.59

### C=C(C)[C@H]1CC[C@@H](F)CC1

conformer  shape                                                  energy above the lowest (kcal/mol)
1          C1-C2-C4-C5 118°; C2 on C4 equatorial; F8 on C7 axial  0.00
2          C1-C2-C4-C5 123°                                       5.89
3          C1-C2-C4-C5 106°                                       6.29
4          C1-C2-C4-C5 -26°                                       6.36

### C=C(C)[C@H]1CC[C@H](F)CC1

conformer  shape                                                       energy above the lowest (kcal/mol)
1          C1-C2-C4-C5 118°; C2 on C4 equatorial; F8 on C7 equatorial  0.00
2          C1-C2-C4-C5 -9°                                             5.24
3          C1-C2-C4-C5 111°                                            5.81
4          C1-C2-C4-C5 -106°                                           6.26

### CC(C)c1c(C(=O)c2cccc3[nH]ccc23)nn(CO)c1F

conformer  shape                                                                                              energy above the lowest (kcal/mol)
1          C1-C2-C4-C5 -96°; C4-C5-C6-O7 27°; C5-C6-C8-C9 21°; N17-N18-C19-O20 81°; N18-C19-O20-H38 -65°      0.00
2          C1-C2-C4-C5 -141°; C4-C5-C6-O7 -27°; C5-C6-C8-C9 -22°; N17-N18-C19-O20 77°; N18-C19-O20-H38 -66°   0.20
3          C1-C2-C4-C5 49°; C4-C5-C6-O7 27°; C5-C6-C8-C9 24°; N17-N18-C19-O20 80°; N18-C19-O20-H38 -65°       0.44
4          C1-C2-C4-C5 87°; C4-C5-C6-O7 -27°; C5-C6-C8-C9 144°; N17-N18-C19-O20 69°; N18-C19-O20-H38 -60°     0.52
5          C1-C2-C4-C5 -168°; C4-C5-C6-O7 20°; C5-C6-C8-C9 -143°; N17-N18-C19-O20 -99°; N18-C19-O20-H38 -77°  3.04